**Bonds broken and formed, calculated (isolated molecules, 298.15 K, bond dissociation enthalpies in kJ/mol, machine-learned potential, ±1.9 kJ/mol)**

CCCCCC + OO → CCCCO + CCO; broken C-C in CCCCCC 370, O-O in OO 210; formed C-O in CCCCO 393, C-O in CCO 393; ΔH 580 - 786 = -206 kJ/mol